# Reaction enthalpies from bond strengths (computed, isolated molecules, 298.15 K, bond dissociation enthalpies in kJ/mol, machine-learned potential, ±3 kJ/mol)

COC(=O)c1cc(-c2ccco2)no1 + ClCl → O=C(OCCl)c1cc(-c2ccco2)no1 + Cl; broken C-H in COC(=O)c1cc(-c2ccco2)no1 417, Cl-Cl in ClCl 242; formed C-Cl in O=C(OCCl)c1cc(-c2ccco2)no1 342, H-Cl in Cl 431; ΔH 659 - 773 = -114 kJ/mol